Computed enthalpies of homolysis (isolated molecules, 298.15 K, ±0.5 kcal/mol)

CC(C)c1csc(N)n1

| bond | radicals formed | enthalpy of homolysis (kcal/mol) |
| --- | --- | --- |
| C-H | CC(C)c1[c]sc(N)n1 + [H] (hydrogen atom) | 118.7 |
| C-N | CC(C)c1cs[c]n1 + [NH2] (amino radical) | 105.2 |
| C-C | C[CH]C (isopropyl radical) + Nc1n[c]cs1 | 104.8 |
| C-H | [CH2]C(C)c1csc(N)n1 + [H] (hydrogen atom) | 102.5 |
| N-H | CC(C)c1csc([NH])n1 + [H] (hydrogen atom) | 86.8 |
| C-H | C[C](C)c1csc(N)n1 + [H] (hydrogen atom) | 85.3 |
| C-C | [CH3] (methyl radical) + C[CH]c1csc(N)n1 | 76.3 |

O=CN(CC1CC1)CC1CO1

| bond | radicals formed | enthalpy of homolysis (kcal/mol) |
| --- | --- | --- |
| C-H | O=CN(CC1[CH]C1)CC1CO1 + [H] (hydrogen atom) | 109.0 |
| C-H | O=CN(C[C]1CC1)CC1CO1 + [H] (hydrogen atom) | 107.6 |
| C-H | O=CN(CC1CC1)CC1[CH]O1 + [H] (hydrogen atom) | 104.3 |
| C-H | O=CN(C[C]1CO1)CC1CC1 + [H] (hydrogen atom) | 103.3 |
| C-N | [CH]=O (formyl radical) + C1CC1C[N]CC1CO1 | 96.2 |
| C-H | O=[C]N(CC1CC1)CC1CO1 + [H] (hydrogen atom) | 94.5 |
| C-H | O=CN([CH]C1CC1)CC1CO1 + [H] (hydrogen atom) | 94.3 |
| C-H | O=CN([CH]C1CO1)CC1CC1 + [H] (hydrogen atom) | 94.2 |
| C-C | [CH2]N(C=O)CC1CO1 + [CH]1CC1 | 93.3 |
| C-N | O=C[N]CC1CO1 + [CH2]C1CC1 | 93.1 |
| C-N | O=C[N]CC1CC1 + [CH2]C1CO1 | 92.4 |
| C-C | [CH2]N(C=O)CC1CC1 + [CH]1CO1 | 90.0 |

C[SiH2]CC#N

| bond | radicals formed | enthalpy of homolysis (kcal/mol) |
| --- | --- | --- |
| C-C | [CH2][SiH2]C + [C]#N | 120.7 |
| C-H | [CH2][SiH2]CC#N + [H] (hydrogen atom) | 101.7 |
| Si-H | C[SiH]CC#N + [H] (hydrogen atom) | 93.8 |
| C-H | C[SiH2][CH]C#N + [H] (hydrogen atom) | 92.9 |
| C-Si | [CH3] (methyl radical) + N#CC[SiH2] | 92.2 |
| C-Si | C[SiH2] + [CH2]C#N | 83.8 |

O=[N+]([O-])CNS(=O)(=O)CS

| bond | radicals formed | enthalpy of homolysis (kcal/mol) |
| --- | --- | --- |
| N-H | O=[N+]([O-])C[N]S(=O)(=O)CS + [H] (hydrogen atom) | 107.6 |
| C-H | O=[N+]([O-])CNS(=O)(=O)[CH]S + [H] (hydrogen atom) | 92.1 |
| C-H | O=[N+]([O-])[CH]NS(=O)(=O)CS + [H] (hydrogen atom) | 90.9 |
| C-N | [CH2][N+](=O)[O-] + [NH]S(=O)(=O)CS | 90.6 |
| S-H | O=[N+]([O-])CNS(=O)(=O)C[S] + [H] (hydrogen atom) | 87.9 |
| C-S | [CH2]S(=O)(=O)NC[N+](=O)[O-] + [SH] (sulfanyl radical) | 76.3 |
| N-S | [NH]C[N+](=O)[O-] + O=[S](=O)CS | 74.6 |
| C-S | O=[N+]([O-])CN[S](=O)=O + [CH2]S | 68.9 |
| C-N | O=[N+][O-] + [CH2]NS(=O)(=O)CS | 56.2 |

[N-]=[N+]=NCC(=O)Cc1ccccc1

| bond | radicals formed | enthalpy of homolysis (kcal/mol) |
| --- | --- | --- |
| C-H | [N-]=[N+]=NCC(=O)Cc1cc[c]cc1 + [H] (hydrogen atom) | 113.1 |
| C-H | [N-]=[N+]=NCC(=O)Cc1[c]cccc1 + [H] (hydrogen atom) | 112.8 |
| C-H | [N-]=[N+]=NCC(=O)Cc1c[c]ccc1 + [H] (hydrogen atom) | 112.8 |
| C-C | [CH2]C(=O)CN=[N+]=[N-] + [c]1ccccc1 (phenyl radical) | 97.3 |
| C-H | [N-]=[N+]=NCC(=O)[CH]c1ccccc1 + [H] (hydrogen atom) | 83.7 |
| C-H | [N-]=[N+]=N[CH]C(=O)Cc1ccccc1 + [H] (hydrogen atom) | 80.5 |
| C-C | [CH2]N=[N+]=[N-] + O=[C]Cc1ccccc1 | 74.4 |
| C-C | [N-]=[N+]=NC[C]=O + [CH2]c1ccccc1 (benzyl radical) | 72.2 |
| C-N | [N]=[N+]=[N-] + [CH2]C(=O)Cc1ccccc1 | 64.9 |

C#CC(C=C)OC=CCO

| bond | radicals formed | enthalpy of homolysis (kcal/mol) |
| --- | --- | --- |
| C-H | [C]#CC(C=C)OC=CCO + [H] (hydrogen atom) | 133.5 |
| C-H | [CH]=CC(C#C)OC=CCO + [H] (hydrogen atom) | 112.3 |
| C-H | C#CC(C=C)OC=[C]CO + [H] (hydrogen atom) | 110.9 |
| C-H | C#CC([C]=C)OC=CCO + [H] (hydrogen atom) | 110.8 |
| C-H | C#CC(C=C)O[C]=CCO + [H] (hydrogen atom) | 108.7 |
| O-H | C#CC(C=C)OC=CC[O] + [H] (hydrogen atom) | 106.2 |
| C-C | [C]#C + C=C[CH]OC=CCO | 105.2 |
| C-O | C#CC([O])C=C + [CH]=CCO | 101.9 |
| C-C | [CH]=COC(C#C)C=C + [CH2]O | 99.1 |
| C-C | C#C[CH]OC=CCO + [CH]=C (vinyl radical) | 87.7 |
| C-O | C#CC(C=C)OC=C[CH2] + [OH] (hydroxyl radical) | 78.9 |
| C-H | C#CC(C=C)OC=C[CH]O + [H] (hydrogen atom) | 78.4 |
| C-H | C#C[C](C=C)OC=CCO + [H] (hydrogen atom) | 75.3 |
| C-O | C#C[CH]C=C + [O]C=CCO | 40.3 |